## Conformers (calculated, isolated molecules, atoms numbered as in the SMILES, hydrogens last, from a machine-learned potential, ±0.4 kJ/mol)

### CCC/C=C/C(=O)CC=O

conformer	shape	ΔE (kJ/mol)
1	C1-C2-C3-C4 177°; C2-C3-C4-C5 116°; C4-C5-C6-O7 173°; C5-C6-C8-C9 81°; C6-C8-C9-O10 -114°	0.0
2	C1-C2-C3-C4 -61°; C2-C3-C4-C5 -112°; C4-C5-C6-O7 -174°; C5-C6-C8-C9 -79°; C6-C8-C9-O10 111°	0.6

### CCC/C=C\C(=O)CC=O

conformer	shape	ΔE (kJ/mol)
1	C1-C2-C3-C4 -179°; C2-C3-C4-C5 -88°; C4-C5-C6-O7 12°; C5-C6-C8-C9 179°; C6-C8-C9-O10 -131°	0.0
2	C1-C2-C3-C4 180°; C2-C3-C4-C5 88°; C4-C5-C6-O7 -12°; C5-C6-C8-C9 179°; C6-C8-C9-O10 -129°	0.1
3	C1-C2-C3-C4 67°; C2-C3-C4-C5 -109°; C4-C5-C6-O7 14°; C5-C6-C8-C9 180°; C6-C8-C9-O10 -128°	1.3
4	C1-C2-C3-C4 67°; C2-C3-C4-C5 -108°; C4-C5-C6-O7 10°; C5-C6-C8-C9 179°; C6-C8-C9-O10 128°	1.4
5	C1-C2-C3-C4 65°; C2-C3-C4-C5 -148°; C4-C5-C6-O7 -13°; C5-C6-C8-C9 177°; C6-C8-C9-O10 130°	2.2

### CC(=O)OCO/C=C\c1ccc([N+](=O)[O-])cc1

conformer	shape	ΔE (kJ/mol)
1	C1-C2-O4-C5 179°; C2-O4-C5-O6 -94°; O4-C5-O6-C7 89°; C5-O6-C7-C8 -174°; C7-C8-C9-C10 1°	0.0
2	C1-C2-O4-C5 179°; C2-O4-C5-O6 -91°; O4-C5-O6-C7 94°; C5-O6-C7-C8 -175°; C7-C8-C9-C10 -178°	0.1
3	C1-C2-O4-C5 -177°; C2-O4-C5-O6 78°; O4-C5-O6-C7 71°; C5-O6-C7-C8 -164°; C7-C8-C9-C10 -175°	0.6

### C=CCC#CCCl

conformer	shape	ΔE (kJ/mol)
1	C1-C2-C3-C4 0°	0.0
2	C1-C2-C3-C4 0°	1.3
3	C1-C2-C3-C4 123°	3.3
4	C1-C2-C3-C4 -123°	3.7

### C[Si](C)(C)c1cccc(OP(=O)(O)O)c1

conformer	shape	ΔE (kJ/mol)
1	C1-Si2-C5-C6 55°; C8-C9-O10-P11 121°; C9-O10-P11-O12 59°; O10-P11-O13-H28 148°; O10-P11-O14-H29 -109°	0.0
2	C1-Si2-C5-C6 54°; C8-C9-O10-P11 -63°; C9-O10-P11-O12 59°; O10-P11-O13-H28 148°; O10-P11-O14-H29 -110°	0.6
3	C1-Si2-C5-C6 4°; C8-C9-O10-P11 -61°; C9-O10-P11-O12 62°; O10-P11-O13-H28 145°; O10-P11-O14-H29 -113°	0.7
4	C1-Si2-C5-C6 -2°; C8-C9-O10-P11 -124°; C9-O10-P11-O12 -59°; O10-P11-O13-H28 -48°; O10-P11-O14-H29 -140°	2.8

### Cc1cccc(C(=O)OCCC(=O)c2ccccn2)c1NO

conformer	shape	ΔE (kJ/mol)
1	C5-C6-C7-O8 168°; C6-C7-O9-C10 178°; C7-O9-C10-C11 -178°; O9-C10-C11-C12 72°; C10-C11-C12-O13 8°; hydrogen bond N21-H···O8 1.88 Å	0.0
2	C5-C6-C7-O8 -172°; C6-C7-O9-C10 -178°; C7-O9-C10-C11 177°; O9-C10-C11-C12 -56°; C10-C11-C12-O13 110°; hydrogen bond N21-H···O8 1.88 Å	0.4
3	C5-C6-C7-O8 -175°; C6-C7-O9-C10 -179°; C7-O9-C10-C11 174°; O9-C10-C11-C12 179°; C10-C11-C12-O13 -102°; hydrogen bond N21-H···O8 1.87 Å	4.9
4	C5-C6-C7-O8 -172°; C6-C7-O9-C10 -179°; C7-O9-C10-C11 -82°; O9-C10-C11-C12 -175°; C10-C11-C12-O13 -102°; hydrogen bond N21-H···O8 1.87 Å	6.0
5	C5-C6-C7-O8 -171°; C6-C7-O9-C10 -180°; C7-O9-C10-C11 82°; O9-C10-C11-C12 173°; C10-C11-C12-O13 101°; hydrogen bond N21-H···O8 1.88 Å	6.1